# Acidities, calculated (isolated molecules, 298.15 K, machine-learned potential, ±0.02 eV)

## CN(C)C=C=CB(O)O

ion formed: atom | deprotonation enthalpy (eV)
CN(C)C=C=CB([O-])O: O | 15.477

## CN(C)C=C=CCO

CN(C)C=C=CC[O-]: O | 16.143

## COC(=O)C=C=CB(O)O

COC(=O)C=C=CB([O-])O: O | 15.139